**Computed vibrations (isolated molecules, harmonic)**

**COC(=O)[C@@H]1CC[C@@H]2O[C@H](C(F)F)[C@@]2(N)C1, C10H15F2NO3**

Frequencies (harmonic, cm-1): 48, 60, 81, 91, 108, 151, 166, 182, 232, 247, 292, 300, 322, 345, 372, 381, 417, 431, 473, 488, 554, 557, 592, 596, 629, 705, 779, 822, 836, 849, 875, 879, 953, 964, 978, 1006, 1026, 1040, 1070, 1081, 1102, 1104, 1132, 1150, 1158, 1177, 1185, 1201, 1218, 1224, 1237, 1249, 1277, 1296, 1321, 1331, 1337, 1362, 1376, 1385, 1389, 1415, 1444, 1477, 1480, 1491, 1495, 1500, 1510, 1510, 1648, 1792, 2989, 3030, 3040, 3044, 3061, 3062, 3074, 3121, 3122, 3124, 3134, 3142, 3174, 3494, 3587
Zero-point energy: 160.3 kcal/mol
Entropy at 298.15 K (vibrations below 60 cm^-1 counted as 60): 508.8 J/(mol K)
Rotational constants (GHz): 0.913, 0.354, 0.287

**CN(C)[C@@H]1C(=O)NC(=O)[C@@H]1C(=O)O, C7H10N2O4**

Frequencies (harmonic, cm-1): 38, 76, 104, 141, 154, 169, 183, 251, 268, 285, 331, 355, 395, 437, 453, 528, 562, 607, 632, 652, 675, 709, 750, 799, 823, 906, 932, 1000, 1031, 1072, 1121, 1125, 1160, 1194, 1200, 1203, 1245, 1280, 1307, 1315, 1356, 1373, 1391, 1416, 1450, 1478, 1493, 1507, 1516, 1528, 1799, 1825, 1859, 2976, 2999, 3081, 3089, 3097, 3112, 3128, 3143, 3616, 3769
Zero-point energy: 113.6 kcal/mol
Entropy at 298.15 K (vibrations below 60 cm^-1 counted as 60): 455.9 J/(mol K)
Rotational constants (GHz): 1.039, 0.828, 0.570

**CN(C)[C@@H]1C(=O)NC(=O)[C@H]1C(=O)O, C7H10N2O4**

Frequencies (harmonic, cm-1): 31, 50, 89, 123, 134, 151, 180, 240, 246, 276, 335, 369, 380, 423, 485, 527, 569, 619, 632, 653, 660, 685, 718, 775, 885, 908, 955, 996, 1071, 1075, 1123, 1135, 1164, 1191, 1194, 1205, 1253, 1262, 1314, 1328, 1350, 1375, 1399, 1426, 1448, 1476, 1490, 1503, 1518, 1532, 1803, 1818, 1846, 2989, 3004, 3066, 3082, 3088, 3104, 3122, 3125, 3613, 3764
Zero-point energy: 113.4 kcal/mol
Entropy at 298.15 K (vibrations below 60 cm^-1 counted as 60): 464.1 J/(mol K)
Rotational constants (GHz): 1.108, 0.685, 0.522

**COc1c(Cl)cc2n[nH]cc2c1C, C9H9ClN2O**

Frequencies (harmonic, cm-1): 84, 92, 118, 134, 163, 172, 221, 245, 263, 341, 347, 385, 418, 489, 518, 528, 604, 639, 676, 719, 749, 776, 790, 814, 873, 940, 954, 1043, 1060, 1072, 1090, 1129, 1181, 1199, 1216, 1232, 1299, 1324, 1390, 1406, 1415, 1459, 1485, 1499, 1500, 1502, 1510, 1513, 1540, 1601, 1670, 3021, 3034, 3091, 3094, 3150, 3152, 3223, 3273, 3669
Zero-point energy: 105.9 kcal/mol
Entropy at 298.15 K (vibrations below 60 cm^-1 counted as 60): 445.9 J/(mol K)
Rotational constants (GHz): 1.185, 0.569, 0.397

**C1CC[C@@]23COCC[C@@H]2CCNCC[C@@H]3OC1, C14H25NO2**

Frequencies (harmonic, cm-1): 71, 89, 107, 151, 163, 174, 199, 216, 243, 260, 268, 313, 321, 322, 363, 390, 414, 420, 444, 466, 503, 519, 571, 593, 598, 661, 714, 754, 776, 805, 831, 837, 855, 877, 901, 929, 940, 945, 962, 974, 986, 1011, 1016, 1042, 1057, 1082, 1086, 1100, 1106, 1121, 1130, 1146, 1163, 1175, 1177, 1199, 1206, 1231, 1236, 1252, 1257, 1259, 1277, 1290, 1304, 1310, 1314, 1330, 1341, 1350, 1368, 1372, 1380, 1385, 1391, 1394, 1402, 1404, 1412, 1414, 1416, 1424, 1425, 1472, 1479, 1484, 1490, 1497, 1501, 1502, 1506, 1512, 1513, 1516, 1524, 2958, 2986, 2993, 2998, 3000, 3001, 3005, 3019, 3031, 3034, 3040, 3045, 3054, 3061, 3066, 3069, 3069, 3077, 3078, 3084, 3092, 3102, 3129, 3152, 3563
Zero-point energy: 242.1 kcal/mol
Entropy at 298.15 K (vibrations below 60 cm^-1 counted as 60): 499.5 J/(mol K)
Rotational constants (GHz): 0.556, 0.506, 0.345

**C1CC[C@@]23COCC[C@H]2CCNCC[C@H]3OC1, C14H25NO2**

Frequencies (harmonic, cm-1): 88, 99, 126, 147, 168, 185, 232, 242, 266, 285, 293, 308, 327, 338, 358, 381, 395, 438, 441, 474, 499, 530, 541, 586, 600, 664, 679, 731, 773, 819, 826, 858, 868, 882, 891, 920, 926, 944, 962, 974, 994, 999, 1016, 1033, 1050, 1072, 1082, 1099, 1112, 1122, 1135, 1152, 1164, 1170, 1178, 1187, 1214, 1222, 1236, 1245, 1257, 1275, 1286, 1303, 1314, 1324, 1326, 1335, 1354, 1361, 1368, 1379, 1382, 1384, 1389, 1396, 1401, 1404, 1406, 1414, 1419, 1421, 1432, 1474, 1480, 1488, 1493, 1496, 1497, 1499, 1500, 1507, 1508, 1510, 1513, 2962, 2966, 2968, 2989, 3007, 3021, 3022, 3024, 3025, 3030, 3036, 3037, 3044, 3065, 3066, 3069, 3074, 3081, 3086, 3087, 3098, 3102, 3103, 3107, 3560
Zero-point energy: 242.3 kcal/mol
Entropy at 298.15 K (vibrations below 60 cm^-1 counted as 60): 491.3 J/(mol K)
Rotational constants (GHz): 0.551, 0.513, 0.339